Calculated bond lengths and angles (gas phase, atoms numbered as in the SMILES, hydrogens last)

**N[C@H](Cl)[C@@]1(/C=N/O)CCNCO1**

bond,length (Å)
N1-C2,1.412
C2-Cl3,1.845
C2-C4,1.534
C4-C5,1.511
C5=N6,1.271
N6-O7,1.399
C4-C8,1.534
C8-C9,1.526
C9-N10,1.462
N10-C11,1.428
C11-O12,1.434
O12-C4,1.422

angle,value (degrees)
N1-C2-Cl3,112.4
N1-C2-C4,111.1
Cl3-C2-C4,109.6
C2-C4-C5,110.0
C2-C4-C8,109.1
C2-C4-O12,105.6
C5-C4-C8,112.4
C5-C4-O12,109.0
C8-C4-O12,110.7
C4-C5-N6,120.1
C5-N6-O7,110.7
C4-C8-C9,110.5
C8-C9-N10,112.0
C9-N10-C11,110.2

**C=CC/C=C/O[C@H](C=C)OC**

bond,length (Å)
C1=C2,1.332
C2-C3,1.505
C3-C4,1.495
C4=C5,1.330
C5-O6,1.370
O6-C7,1.423
C7-C8,1.499
C8=C9,1.330
C7-O10,1.389
O10-C11,1.419

angle,value (degrees)
C1-C2-C3,125.3
C2-C3-C4,114.5
C3-C4-C5,122.6
C4-C5-O6,121.2
C5-O6-C7,114.6
O6-C7-C8,111.2
O6-C7-O10,112.1
C8-C7-O10,109.6
C7-C8-C9,124.5
C7-O10-C11,112.7

**Cc1cc([Si](C)(C)CB(O)O)c([Si](C)(C)CC(N)=O)cc1C#N**

bond,length (Å)
C1-C2,1.499
C2:C3,1.392
C3:C4,1.403
C4-Si5,1.903
Si5-C6,1.869
Si5-C7,1.869
Si5-C8,1.873
C8-B9,1.571
B9-O10,1.371
B9-O11,1.357
C4:C12,1.423
C12-Si13,1.888
Si13-C14,1.871
Si13-C15,1.861
Si13-C16,1.909
C16-C17,1.497
C17-N18,1.357
C17=O19,1.225
C12:C20,1.399
C20:C21,1.395
C21-C22,1.434
C22#N23,1.159
C21:C2,1.396

angle,value (degrees)
C1-C2-C3,121.8
C1-C2-C21,121.3
C3-C2-C21,117.0
C2-C3-C4,124.1
C3-C4-Si5,114.5
C3-C4-C12,118.1
Si5-C4-C12,127.4
C4-Si5-C6,109.4
C4-Si5-C7,109.0
C4-Si5-C8,110.6
C6-Si5-C7,106.1
C6-Si5-C8,114.8
C7-Si5-C8,106.6
Si5-C8-B9,115.3

**CC(=O)O/C=C\N(C)C[C@H]1CO1**

bond,length (Å)
C1-C2,1.498
C2=O3,1.200
C2-O4,1.356
O4-C5,1.392
C5=C6,1.339
C6-N7,1.383
N7-C8,1.455
N7-C9,1.451
C9-C10,1.504
C10-C11,1.461
C11-O12,1.429
O12-C10,1.435

angle,value (degrees)
C1-C2-O3,125.8
C1-C2-O4,110.2
O3-C2-O4,124.0
C2-O4-C5,116.7
O4-C5-C6,122.8
C5-C6-N7,132.2
C6-N7-C8,115.1
C6-N7-C9,119.9
C8-N7-C9,114.4
N7-C9-C10,114.0
C9-C10-C11,120.7
C9-C10-O12,115.8
C11-C10-O12,59.2
C10-C11-O12,59.5

**BrCSCC1CC1**

bond,length (Å)
Br1-C2,1.963
C2-S3,1.773
S3-C4,1.809
C4-C5,1.501
C5-C6,1.503
C6-C7,1.502
C7-C5,1.505

angle,value (degrees)
Br1-C2-S3,114.6
C2-S3-C4,100.8
S3-C4-C5,114.8
C4-C5-C6,118.3
C4-C5-C7,119.7
C6-C5-C7,59.9
C5-C6-C7,60.1
C6-C7-C5,60.0